Effects of one substituent, calculated (gas phase, 298.15 K, machine-learned potential, ±0.6 kcal/mol):

Bond dissociation enthalpy:

substituent: molecule; product; bond dissociation enthalpy (kcal/mol)
H: isopropylbenzene (CC(C)c1ccccc1); CC(C)c1[c]cccc1 + [H]; 111.9
carboxy: CC(C)c1cccc(C(=O)O)c1; CC(C)c1[c]ccc(C(=O)O)c1 + [H]; 112.2
allyl: C=CCc1cccc(C(C)C)c1; C=CCc1cc[c]c(C(C)C)c1 + [H]; 112.2
benzyl: CC(C)c1cccc(Cc2ccccc2)c1; CC(C)c1[c]ccc(Cc2ccccc2)c1 + [H]; 112.3
ethynyl: C#Cc1cccc(C(C)C)c1; C#Cc1cc[c]c(C(C)C)c1 + [H]; 112.3
cyclopropyl: CC(C)c1cccc(C2CC2)c1; CC(C)c1[c]ccc(C2CC2)c1 + [H]; 112.4
4-chlorophenyl: CC(C)c1cccc(-c2ccc(Cl)cc2)c1; CC(C)c1[c]ccc(-c2ccc(Cl)cc2)c1 + [H]; 112.4
2-hydroxyethyl: CC(C)c1cccc(CCO)c1; CC(C)c1[c]ccc(CCO)c1 + [H]; 112.4
mercapto: CC(C)c1cccc(S)c1; CC(C)c1[c]ccc(S)c1 + [H]; 112.7
chloro: CC(C)c1cccc(Cl)c1; CC(C)c1[c]ccc(Cl)c1 + [H]; 112.8
amino: CC(C)c1cccc(N)c1; CC(C)c1[c]ccc(N)c1 + [H]; 113.0
hydroxy: CC(C)c1cccc(O)c1; CC(C)c1[c]ccc(O)c1 + [H]; 113.1

acetamido: CC(=O)NC(Cl)NC(=O)c1ccccc1; CC(=O)NC(Cl)NC(=O)c1cc[c]cc1 + [H]; 112.9
benzyl: O=C(NC(Cl)Cc1ccccc1)c1ccccc1; O=C(NC(Cl)Cc1ccccc1)c1cc[c]cc1 + [H]; 112.9
aminomethyl: NCC(Cl)NC(=O)c1ccccc1; NCC(Cl)NC(=O)c1cc[c]cc1 + [H]; 112.9
tert-butyl: CC(C)(C)C(Cl)NC(=O)c1ccccc1; CC(C)(C)C(Cl)NC(=O)c1cc[c]cc1 + [H]; 112.9
carbamoyl: NC(=O)C(Cl)NC(=O)c1ccccc1; NC(=O)C(Cl)NC(=O)c1cc[c]cc1 + [H]; 112.9
dimethylamino: CN(C)C(Cl)NC(=O)c1ccccc1; CN(C)C(Cl)NC(=O)c1cc[c]cc1 + [H]; 112.9
phenyl: O=C(NC(Cl)c1ccccc1)c1ccccc1; O=C(NC(Cl)c1ccccc1)c1cc[c]cc1 + [H]; 112.9
hydroxymethyl: O=C(NC(Cl)CO)c1ccccc1; O=C(NC(Cl)CO)c1cc[c]cc1 + [H]; 112.9
cyclopropyl: O=C(NC(Cl)C1CC1)c1ccccc1; O=C(NC(Cl)C1CC1)c1cc[c]cc1 + [H]; 113.0
methoxy: COC(Cl)NC(=O)c1ccccc1; COC(Cl)NC(=O)c1cc[c]cc1 + [H]; 113.0
isopropyl: CC(C)C(Cl)NC(=O)c1ccccc1; CC(C)C(Cl)NC(=O)c1cc[c]cc1 + [H]; 113.0
ethyl: CCC(Cl)NC(=O)c1ccccc1; CCC(Cl)NC(=O)c1cc[c]cc1 + [H]; 113.0
acetoxy: CC(=O)OC(Cl)NC(=O)c1ccccc1; CC(=O)OC(Cl)NC(=O)c1cc[c]cc1 + [H]; 113.0
methylthio: CSC(Cl)NC(=O)c1ccccc1; CSC(Cl)NC(=O)c1cc[c]cc1 + [H]; 113.0
methoxycarbonyl: COC(=O)C(Cl)NC(=O)c1ccccc1; COC(=O)C(Cl)NC(=O)c1cc[c]cc1 + [H]; 113.0
ethynyl: C#CC(Cl)NC(=O)c1ccccc1; C#CC(Cl)NC(=O)c1cc[c]cc1 + [H]; 113.0
acetyl: CC(=O)C(Cl)NC(=O)c1ccccc1; CC(=O)C(Cl)NC(=O)c1cc[c]cc1 + [H]; 113.0
methyl: CC(Cl)NC(=O)c1ccccc1; CC(Cl)NC(=O)c1cc[c]cc1 + [H]; 113.0
vinyl: C=CC(Cl)NC(=O)c1ccccc1; C=CC(Cl)NC(=O)c1cc[c]cc1 + [H]; 113.0
H: O=C(NCCl)c1ccccc1; O=C(NCCl)c1cc[c]cc1 + [H]; 113.0
formyl: O=CC(Cl)NC(=O)c1ccccc1; O=CC(Cl)NC(=O)c1cc[c]cc1 + [H]; 113.0
mercapto: O=C(NC(S)Cl)c1ccccc1; O=C(NC(S)Cl)c1cc[c]cc1 + [H]; 113.0
carboxy: O=C(NC(Cl)C(=O)O)c1ccccc1; O=C(NC(Cl)C(=O)O)c1cc[c]cc1 + [H]; 113.0
methylsulfonyl: CS(=O)(=O)C(Cl)NC(=O)c1ccccc1; CS(=O)(=O)C(Cl)NC(=O)c1cc[c]cc1 + [H]; 113.0
bromo: O=C(NC(Cl)Br)c1ccccc1; O=C(NC(Cl)Br)c1cc[c]cc1 + [H]; 113.0
chloro: O=C(NC(Cl)Cl)c1ccccc1; O=C(NC(Cl)Cl)c1cc[c]cc1 + [H]; 113.1
fluoro: O=C(NC(F)Cl)c1ccccc1; O=C(NC(F)Cl)c1cc[c]cc1 + [H]; 113.1
hydroxy: O=C(NC(O)Cl)c1ccccc1; O=C(NC(O)Cl)c1cc[c]cc1 + [H]; 113.1
trifluoromethyl: O=C(NC(Cl)C(F)(F)F)c1ccccc1; O=C(NC(Cl)C(F)(F)F)c1cc[c]cc1 + [H]; 113.1
nitro: O=C(NC(Cl)[N+](=O)[O-])c1ccccc1; O=C(NC(Cl)[N+](=O)[O-])c1cc[c]cc1 + [H]; 113.2
cyano: N#CC(Cl)NC(=O)c1ccccc1; N#CC(Cl)NC(=O)c1cc[c]cc1 + [H]; 113.2
amino: NC(Cl)NC(=O)c1ccccc1; NC(Cl)NC(=O)c1cc[c]cc1 + [H]; 113.5

Loss of hydrogen from the alcohol:

substituent: molecule; product; reaction enthalpy (kcal/mol)
carboxy: O=C(O)CC(=O)C(O)Oc1ccccc1; O=C(O)CC(=O)C(=O)Oc1ccccc1 + [H][H]; 11.5
cyanomethyl: N#CCCC(=O)C(O)Oc1ccccc1; N#CCCC(=O)C(=O)Oc1ccccc1 + [H][H]; 12.1
H: CC(=O)C(O)Oc1ccccc1; CC(=O)C(=O)Oc1ccccc1 + [H][H]; 12.2
vinyl: C=CCC(=O)C(O)Oc1ccccc1; C=CCC(=O)C(=O)Oc1ccccc1 + [H][H]; 12.3
fluoro: O=C(CF)C(O)Oc1ccccc1; O=C(CF)C(=O)Oc1ccccc1 + [H][H]; 12.5
2-furyl: O=C(Cc1ccco1)C(O)Oc1ccccc1; O=C(Cc1ccco1)C(=O)Oc1ccccc1 + [H][H]; 13.4